Calculated positions (nm), a relaxed molecule. Atoms in the order of the SMILES, hydrogens last

CSC=N

Bonds of each atom but hydrogen, with their lengths:
C1: S2 0.1804, H5 0.1086, H6 0.1087, H7 0.1086
S2: C1 0.1804, C3 0.1757
C3: S2 0.1757, N4 0.1268, H8 0.1089
N4: C3 0.1268, H9 0.1020

Double bond: C3=N4

Angles: C1–S2–C3 100°, S2–C3–N4 127°

9
CSC=N
C 0.0813 0.0033 0.1298
S -0.0819 0.0283 0.0571
C -0.0460 -0.0073 -0.1112
N -0.1283 -0.0065 -0.2077
H 0.0708 0.0215 0.2363
H 0.1149 -0.0989 0.1145
H 0.1531 0.0737 0.0888
H 0.0582 -0.0322 -0.1307
H -0.2224 0.0181 -0.1769